Conformers of CC(C)[C@@H]1CCO[C@@](Br)(C(C)C)C[C@@H](C(=O)c2cnc[nH]2)C1, computed (gas phase, atoms numbered as in the SMILES, hydrogens last, ±0.4 kJ/mol):

conformer	shape	relative energy (kJ/mol)
1	C1-C2-C4-C5 58°; O7-C8-C10-C11 -55°; C13-C14-C15-O16 30°; C14-C15-C17-C18 5°	0.00
2	C1-C2-C4-C5 -71°; O7-C8-C10-C11 57°; C13-C14-C15-O16 27°; C14-C15-C17-C18 5°	0.85
3	C1-C2-C4-C5 59°; O7-C8-C10-C11 -177°; C13-C14-C15-O16 31°; C14-C15-C17-C18 5°	3.33
4	C1-C2-C4-C5 -167°; O7-C8-C10-C11 -177°; C13-C14-C15-O16 81°; C14-C15-C17-C18 -1°	9.19
5	C1-C2-C4-C5 -168°; O7-C8-C10-C11 60°; C13-C14-C15-O16 30°; C14-C15-C17-C18 6°	10.05